Enthalpies of isomers, calculated (gas phase, 298.15 K)

C12H20 (±0.9 kJ/mol):

isomer: enthalpy above the lowest of these (kJ/mol)
C=C[C@H](CC)C[C@H](C=C)C(=C)C: 0
C=C[C@H](CC)C[C@@H](C=C)C(=C)C: 2

C6H10O2S (±1.7 kJ/mol):

COC(=O)C/C=C/CS: 0
C=CCCSC(=O)CO: 24
CS(=O)(=O)[C@H]1C=CCC1: 25
CSC/C=C/C(=O)CO: 36
CSCC(=O)C[C@H]1CO1: 95
C=CC/C=C/S(C)(=O)=O: 108

C6H9FO2 (±0.8 kJ/mol):

F[C@H]1CO[C@@H]2COC[C@H]12: 0
F[C@H]1CO[C@H]2COC[C@@H]12: 8
F[C@H]1CO[C@@H]2COC[C@@H]12: 62
F[C@H]1CO[C@H]2COC[C@H]12: 67

C5H12ClNO2S (±1.9 kJ/mol):

CS(=O)(=O)CC[C@H](Cl)CN: 0
CN(C)C[C@H](Cl)S(C)(=O)=O: 74